Heats of reaction, calculated (gas phase, 298.15 K, from a machine-learned potential, ±0.04 eV)

reaction: type | heat of reaction (eV) | Gibbs energy of reaction (eV) | log10 K
O=S(=O)(NCO)c1cccc(C(F)(F)F)c1 + hydrogen chloride, Cl = O=S(=O)(NCCl)c1cccc(C(F)(F)F)c1 + water, O: reverse of the exchange of chlorine for hydroxyl | -0.040 | -0.073 | 1.2
O=[N+]([O-])c1cc(C(F)(F)F)cc(S(=O)(=O)NCCl)c1 + water, O = O=S(=O)(NCCl)c1cccc(C(F)(F)F)c1 + nitric acid, O[N+](=O)[O-]: reverse of the nitration of the aromatic ring with nitric acid | 1.153 | 1.081 | -18.3
O=S(=O)(NCO)c1cccc(CO)c1 + hydrogen chloride, Cl = O=S(=O)(NCCl)c1cccc(CO)c1 + water, O: reverse of the exchange of chlorine for hydroxyl | -0.015 | -0.057 | 1.0
O=[N+]([O-])c1c(CO)cccc1S(=O)(=O)NCCl + water, O = O=S(=O)(NCCl)c1cccc(CO)c1 + nitric acid, O[N+](=O)[O-]: reverse of the nitration of the aromatic ring with nitric acid | 1.135 | 1.003 | -17.0
O=[N+]([O-])c1ccc(F)cc1S(=O)(=O)NCCl + water, O = O=S(=O)(NCCl)c1cccc(F)c1 + nitric acid, O[N+](=O)[O-]: reverse of the nitration of the aromatic ring with nitric acid | 1.062 | 0.971 | -16.4
O=S(=O)(NCCl)c1cccc(F)c1Cl + hydrogen chloride, Cl = O=S(=O)(NCCl)c1cccc(F)c1 + chlorine, ClCl: reverse of the chlorination of the aromatic ring | 1.072 | 1.027 | -17.4
O=S(=O)(NC(Cl)Cl)c1cccc(O)c1 + hydrogen chloride, Cl = O=S(=O)(NCCl)c1cccc(O)c1 + chlorine, ClCl: reverse of the chlorination of a saturated carbon | 1.082 | 1.040 | -17.6
O=[N+]([O-])c1ccc(S(=O)(=O)NCCl)cc1O + water, O = O=S(=O)(NCCl)c1cccc(O)c1 + nitric acid, O[N+](=O)[O-]: reverse of the nitration of the aromatic ring with nitric acid | 1.360 | 1.266 | -21.4
O=S(=O)(NC(Cl)Cl)c1cccc(S)c1 + hydrogen chloride, Cl = O=S(=O)(NCCl)c1cccc(S)c1 + chlorine, ClCl: reverse of the chlorination of a saturated carbon | 1.060 | 1.020 | -17.2
O=S(=O)(NCO)c1cccc(S)c1 + hydrogen chloride, Cl = O=S(=O)(NCCl)c1cccc(S)c1 + water, O: reverse of the exchange of chlorine for hydroxyl | -0.042 | -0.074 | 1.2
O=[N+]([O-])c1cccc(S(=O)(=O)NCCl)c1 + water, O = O=S(=O)(NCCl)c1ccccc1 + nitric acid, O[N+](=O)[O-]: reverse of the nitration of the aromatic ring with nitric acid | 1.229 | 1.156 | -19.5
O=[N+]([O-])c1ccccc1S(=O)(=O)NCCl + water, O = O=S(=O)(NCCl)c1ccccc1 + nitric acid, O[N+](=O)[O-]: reverse of the nitration of the aromatic ring with nitric acid | 1.088 | 0.994 | -16.8